Calculated geometry and vibrations (gas phase, Å, at the energy minimum):

CP(C)c1cccc(NN)n1, C7H12N3P:

23
CP(C)c1cccc(NN)n1
C 0.1881 -0.7781 -0.5951
H -0.8123 1.0304 -2.8396
H 3.3285 -0.2707 1.5104
C 2.4571 -0.4397 0.8931
H -0.5105 1.8975 2.5935
C 1.2980 0.3425 1.0742
H 3.3073 -2.0325 -0.2426
N 1.2849 1.3027 2.0722
N 0.1991 0.1865 0.3509
H -1.5397 1.4222 -1.2650
H -2.5522 0.8410 -2.6093
C 1.2764 -1.5962 -0.8388
H 1.2204 -2.3526 -1.6075
C -1.5817 0.7505 -2.1217
C -2.5718 -1.0523 -0.2438
N 0.2703 2.2830 2.0777
H -2.4178 -0.2325 0.4571
H -0.0646 2.3892 1.1246
H -3.5710 -0.9859 -0.6738
C 2.4366 -1.4141 -0.0747
H 2.1840 1.7045 2.2754
H -2.4912 -2.0006 0.2853
P -1.3381 -0.9947 -1.6026

Vibrational wavenumbers, cm⁻¹: 27, 101, 120, 125, 170, 195, 206, 226, 238, 265, 269, 348, 403, 449, 462, 537, 632, 656, 690, 710, 726, 749, 808, 832, 881, 897, 901, 941, 973, 996, 1001, 1014, 1093, 1163, 1178, 1205, 1291, 1306, 1320, 1339, 1370, 1420, 1461, 1470, 1472, 1482, 1487, 1507, 1615, 1638, 1710, 3032, 3033, 3124, 3125, 3129, 3130, 3183, 3197, 3210, 3460, 3542, 3613
Zero-point energy: 118.4 kcal/mol
Entropy at 298.15 K (vibrations below 60 cm^-1 counted as 60): 450.4 J/(mol K)
Rotational constants (GHz): 1.361, 0.725, 0.540

CP(C)c1cccc(NS(=O)(=O)[C@@H]2CC[C@@H]3CCCC[C@@H]3SC2)c1, C18H28NO2PS2:

52
CP(C)c1cccc(NS(=O)(=O)[C@@H]2CC[C@@H]3CCCC[C@@H]3SC2)c1
H 4.1962 -1.6678 -1.8365
H 4.0050 -0.5747 0.3903
H 0.6817 -3.0686 1.3686
O 0.0055 3.5056 0.5817
H -3.7785 3.5689 -1.0675
C 3.1341 -1.0556 -0.0588
P -3.6963 1.3763 -2.1915
H 4.4034 -2.7482 -0.4686
C 2.5690 -3.0621 -1.5399
H 2.3916 -4.3636 0.1635
H -2.3716 3.4237 -2.1426
S 1.8110 -0.7114 2.4592
C 1.2138 -2.6077 0.5341
C 2.3718 -1.7679 1.0641
H 2.4989 1.4571 3.0300
C -5.4824 1.3102 -1.7524
H 0.9350 -4.2750 -0.8119
H -0.4748 1.2757 3.0311
H 3.0867 -2.4570 1.5214
H -5.6883 1.8327 -0.8180
H 1.8984 -2.5043 -2.1974
H -3.9738 3.6733 -2.8280
C -2.1602 1.5215 0.1863
H 3.5785 0.7804 1.8370
C -3.4267 3.1814 -2.0241
C 1.8204 1.6899 0.9888
H 1.8508 -0.4939 -1.6990
C 1.7555 -3.6810 -0.4078
N -0.7172 1.7258 2.1599
H -2.8980 -2.1440 1.1529
C -3.2330 -0.5854 -0.2801
H -1.9521 2.5527 -0.0477
H 3.1023 0.6601 -1.3351
H 0.8324 1.4975 -0.8953
C 1.3028 0.8404 -0.1635
C 2.5290 0.9014 2.0938
H 0.4931 -1.9720 0.0142
H 3.0169 -3.8451 -2.1530
H 0.5237 0.1813 0.2163
C -2.9826 0.7473 -0.6303
C 2.3622 0.0012 -0.8723
H -1.3814 -0.7821 2.5559
H -6.0575 1.7678 -2.5573
C -2.6890 -1.1191 0.8786
H -3.8550 -1.2036 -0.9151
C -1.5713 0.9620 1.3209
H 2.5068 2.4580 0.6165
H -5.8014 0.2737 -1.6591
S 0.4997 2.7109 1.6591
O 0.9932 3.3109 2.8572
C 3.6684 -2.1440 -1.0070
C -1.8466 -0.3541 1.6784

Vibrational wavenumbers, cm⁻¹: 14, 21, 27, 38, 54, 81, 102, 123, 129, 148, 178, 188, 200, 205, 225, 232, 251, 254, 262, 266, 279, 292, 312, 327, 335, 348, 350, 368, 389, 408, 424, 447, 481, 484, 520, 533, 556, 577, 595, 618, 637, 678, 697, 703, 709, 731, 734, 743, 786, 794, 822, 828, 853, 860, 867, 882, 887, 897, 912, 916, 928, 933, 943, 958, 960, 970, 985, 1006, 1014, 1029, 1058, 1065, 1086, 1110, 1110, 1122, 1134, 1143, 1158, 1173, 1190, 1198, 1220, 1232, 1240, 1252, 1266, 1282, 1284, 1303, 1307, 1312, 1315, 1325, 1331, 1341, 1350, 1353, 1365, 1370, 1377, 1381, 1393, 1400, 1415, 1421, 1428, 1467, 1468, 1475, 1477, 1482, 1486, 1487, 1488, 1491, 1494, 1499, 1511, 1521, 1626, 1639, 3021, 3022, 3023, 3027, 3029, 3031, 3032, 3036, 3037, 3048, 3065, 3069, 3076, 3079, 3080, 3082, 3090, 3118, 3119, 3120, 3126, 3128, 3130, 3168, 3184, 3198, 3238, 3577
Zero-point energy: 276.9 kcal/mol
Entropy at 298.15 K (vibrations below 60 cm^-1 counted as 60): 679.0 J/(mol K)
Rotational constants (GHz): 0.260, 0.143, 0.114